## Conformers (calculated, isolated molecules, atoms numbered as in the SMILES, hydrogens last, ±0.1 kcal/mol)

### C[Si](C)(C)CC(=N)OCc1ccc(N)cc1

conformer: shape | energy above the lowest (kcal/mol)
1: C1-Si2-C5-C6 58°; Si2-C5-C6-N7 -93°; C5-C6-O8-C9 -170°; C6-O8-C9-C10 86°; O8-C9-C10-C11 83° | 0.00
2: C1-Si2-C5-C6 71°; Si2-C5-C6-N7 -89°; C5-C6-O8-C9 -175°; C6-O8-C9-C10 178°; O8-C9-C10-C11 103° | 1.23
3: C1-Si2-C5-C6 69°; Si2-C5-C6-N7 -90°; C5-C6-O8-C9 -176°; C6-O8-C9-C10 176°; O8-C9-C10-C11 95° | 1.24
4: C1-Si2-C5-C6 49°; Si2-C5-C6-N7 -107°; C5-C6-O8-C9 -177°; C6-O8-C9-C10 176°; O8-C9-C10-C11 -90° | 1.29
5: C1-Si2-C5-C6 162°; Si2-C5-C6-N7 -119°; C5-C6-O8-C9 -179°; C6-O8-C9-C10 174°; O8-C9-C10-C11 61° | 1.50

### C[Si](C)(C)COC(=N)CC(=O)O

1: C1-Si2-C5-O6 -60°; Si2-C5-O6-C7 179°; C5-O6-C7-N8 0°; O6-C7-C9-C10 174°; C7-C9-C10-O11 -174°; hydrogen bond O12-H···N8 1.72 Å | 0.00
2: C1-Si2-C5-O6 60°; Si2-C5-O6-C7 -179°; C5-O6-C7-N8 0°; O6-C7-C9-C10 179°; C7-C9-C10-O11 2°; hydrogen bond N8-H···O11 2.07 Å | 1.01
3: C1-Si2-C5-O6 -56°; Si2-C5-O6-C7 -89°; C5-O6-C7-N8 -5°; O6-C7-C9-C10 -72°; C7-C9-C10-O11 -12° | 1.49
4: C1-Si2-C5-O6 -61°; Si2-C5-O6-C7 -94°; C5-O6-C7-N8 1°; O6-C7-C9-C10 -180°; C7-C9-C10-O11 2°; hydrogen bond N8-H···O11 2.06 Å | 1.52

### C[Si](C)(C)COC(=N)CCCl

1: C1-Si2-C5-O6 66°; Si2-C5-O6-C7 -90°; C5-O6-C7-N8 -2°; O6-C7-C9-C10 -50°; C7-C9-C10-Cl11 -62° | 0.00
2: C1-Si2-C5-O6 -62°; Si2-C5-O6-C7 -175°; C5-O6-C7-N8 -3°; O6-C7-C9-C10 -53°; C7-C9-C10-Cl11 -62° | 0.40
3: C1-Si2-C5-O6 -64°; Si2-C5-O6-C7 170°; C5-O6-C7-N8 2°; O6-C7-C9-C10 48°; C7-C9-C10-Cl11 62° | 0.42
4: C1-Si2-C5-O6 178°; Si2-C5-O6-C7 176°; C5-O6-C7-N8 0°; O6-C7-C9-C10 -65°; C7-C9-C10-Cl11 179° | 0.77
5: C1-Si2-C5-O6 179°; Si2-C5-O6-C7 -96°; C5-O6-C7-N8 -1°; O6-C7-C9-C10 -65°; C7-C9-C10-Cl11 -180° | 1.14

### C[Si](C)(C)COC(=N)CS(C)(=O)=O

1: C1-Si2-C5-O6 -170°; Si2-C5-O6-C7 -87°; C5-O6-C7-N8 -5°; O6-C7-C9-S10 -65°; C7-C9-S10-C11 82° | 0.00
2: C1-Si2-C5-O6 -179°; Si2-C5-O6-C7 176°; C5-O6-C7-N8 0°; O6-C7-C9-S10 117°; C7-C9-S10-C11 -55° | 0.17
3: C1-Si2-C5-O6 -62°; Si2-C5-O6-C7 170°; C5-O6-C7-N8 6°; O6-C7-C9-S10 94°; C7-C9-S10-C11 73° | 0.24
4: C1-Si2-C5-O6 -123°; Si2-C5-O6-C7 -72°; C5-O6-C7-N8 6°; O6-C7-C9-S10 -142°; C7-C9-S10-C11 64°; hydrogen bond N8-H···O13 2.18 Å | 0.33

### C[Si](C)(C)COC(=N)Cc1ccccc1

1: C1-Si2-C5-O6 -116°; Si2-C5-O6-C7 71°; C5-O6-C7-N8 0°; O6-C7-C9-C10 176°; C7-C9-C10-C11 93° | 0.00
2: C1-Si2-C5-O6 60°; Si2-C5-O6-C7 -178°; C5-O6-C7-N8 0°; O6-C7-C9-C10 -178°; C7-C9-C10-C11 87° | 0.04
3: C1-Si2-C5-O6 54°; Si2-C5-O6-C7 -94°; C5-O6-C7-N8 -7°; O6-C7-C9-C10 -75°; C7-C9-C10-C11 85° | 0.22
4: C1-Si2-C5-O6 -129°; Si2-C5-O6-C7 -73°; C5-O6-C7-N8 -2°; O6-C7-C9-C10 -75°; C7-C9-C10-C11 -88° | 0.56
5: C1-Si2-C5-O6 63°; Si2-C5-O6-C7 -168°; C5-O6-C7-N8 -4°; O6-C7-C9-C10 -65°; C7-C9-C10-C11 -91° | 0.87

### Cc1ccc(CC(=N)OCP(C)C)cc1

1: C4-C5-C6-C7 -88°; C5-C6-C7-N8 0°; C6-C7-O9-C10 180°; C7-O9-C10-P11 -179°; O9-C10-P11-C12 51° | 0.00
2: C4-C5-C6-C7 -92°; C5-C6-C7-N8 3°; C6-C7-O9-C10 179°; C7-O9-C10-P11 -102°; O9-C10-P11-C12 -52° | 0.08
3: C4-C5-C6-C7 -90°; C5-C6-C7-N8 2°; C6-C7-O9-C10 -179°; C7-O9-C10-P11 -103°; O9-C10-P11-C12 -52° | 0.09
4: C4-C5-C6-C7 -105°; C5-C6-C7-N8 -123°; C6-C7-O9-C10 -173°; C7-O9-C10-P11 153°; O9-C10-P11-C12 -53° | 0.54
5: C4-C5-C6-C7 76°; C5-C6-C7-N8 -123°; C6-C7-O9-C10 -174°; C7-O9-C10-P11 152°; O9-C10-P11-C12 -54° | 0.55